Relaxed molecules: calculated positions (Å); atoms in no particular order

atom x y z
H1 -0.452 -1.080 -2.282
H2 1.795 -0.618 -0.551
O3 1.319 1.326 -2.504
H4 -1.163 -2.671 1.652
O5 0.006 -0.426 -2.847
N6 -0.098 2.061 0.346
O7 -0.888 -1.656 -0.708
O8 -0.310 -0.812 1.279
O9 -0.005 3.076 1.008
H10 -2.309 -1.326 1.470
H11 1.420 0.986 1.261
C12 1.137 1.218 0.242
H13 -1.286 -1.427 2.932
C14 -1.344 -1.623 1.868
H15 1.883 1.850 -0.228
O16 -1.107 1.673 -0.227
C17 0.731 0.370 -2.078
C18 0.881 -0.016 -0.594
C19 -0.214 -0.904 -0.040

SMILES: COC(=O)[C@H](C[N+](=O)[O-])C(=O)O


atom x y z
H1 -1.818 -0.490 1.144
H2 -5.117 0.113 -0.141
C3 0.641 -0.059 0.096
B4 3.185 -0.088 0.103
H5 -4.133 -0.505 1.141
H6 5.135 0.061 -0.191
C7 1.801 0.220 -0.527
H8 -0.711 0.673 -1.456
O9 4.297 0.267 -0.608
O10 -3.209 0.775 -1.594
C11 -1.817 -0.043 0.157
H12 0.664 -0.518 1.079
H13 4.096 -0.857 1.679
C14 -0.663 0.223 -0.471
H15 1.754 0.682 -1.509
C16 -3.116 0.273 -0.490
N17 -4.211 -0.035 0.260
O18 3.221 -0.694 1.329

SMILES: NC(=O)/C=C/C=C/B(O)O


atom x y z
H1 -0.878 2.891 -0.748
C2 1.608 -2.289 1.156
H3 -0.790 -1.339 2.218
H4 0.996 -0.707 -1.022
C5 0.090 -0.710 2.341
C6 -1.066 0.938 -1.652
H7 -0.233 0.325 2.454
H8 -2.694 1.555 -2.947
C9 -0.422 2.315 -1.554
C10 -2.548 1.047 -1.993
C11 -0.870 0.179 -0.366
H12 -3.073 1.617 -1.225
H13 2.876 0.031 0.431
C14 2.170 0.147 1.255
H15 -0.556 2.877 -2.479
H16 -3.013 0.063 -2.055
H17 0.646 2.238 -1.351
H18 2.291 -2.433 0.317
H19 1.777 1.164 1.225
H20 2.158 -2.483 2.078
H21 0.600 -0.999 3.260
H22 -1.076 -1.625 -1.305
H23 2.718 0.023 2.189
H24 -1.322 0.643 0.505
C25 1.037 -0.872 1.156
H26 -0.564 0.372 -2.445
C27 0.327 -0.658 -0.166
N28 -0.993 -1.290 -0.350
H29 0.804 -3.020 1.073

SMILES: CC(C)[C@H]1N[C@@H]1C(C)(C)C